Reaction thermochemistry (calculated, gas phase, 298.15 K, ±0.6 kcal/mol)

reaction,type,reaction enthalpy (kcal/mol),Gibbs energy of reaction (kcal/mol)
COc1nc(Cl)cs1 + ClCl (chlorine) -> ClCOc1nc(Cl)cs1 + Cl (hydrogen chloride),chlorination of a saturated carbon,-27.8,-27.2
COc1nc(Cl)cs1 + O[N+](=O)[O-] (nitric acid) -> COc1nc(Cl)c([N+](=O)[O-])s1 + O (water),nitration of the aromatic ring with nitric acid,-22.2,-20.9
COc1nc(Cl)cs1 + ClCl (chlorine) -> COc1nc(Cl)c(Cl)s1 + Cl (hydrogen chloride),chlorination of the aromatic ring,-23.8,-23.4